# Calculated geometry (gas phase, Å, at the energy minimum)

23
C6H10O6S
H -0.3253 0.4060 -1.7202
S -1.9935 -1.3672 1.1004
C 1.6391 1.2234 -1.9876
H -0.2916 2.1334 -2.0121
O -1.0439 -0.6608 2.1757
H 2.8801 0.9541 -0.2705
H -1.7066 -3.4238 0.0974
H -1.2142 1.2747 1.4300
O -1.9963 -0.5539 -0.0742
H 2.4548 2.6455 -0.6236
C -1.1091 -2.8501 0.8011
C 2.0854 1.6238 -0.5871
O 1.1344 -0.6044 0.4644
H -0.0635 0.9965 2.7475
O -3.2068 -1.6797 1.7648
H -0.1391 -2.5925 0.3900
H 0.0386 1.0058 -3.3561
C 0.6479 0.4354 0.8164
O 1.0231 1.6408 0.3757
C -0.4685 0.5894 1.8242
O 2.5000 0.9968 -2.8047
H -1.0171 -3.3812 1.7433
C 0.1720 1.1880 -2.2949

Structure: CC(=O)COC(=O)COS(C)(=O)=O